Distorted molecules: calculated positions (Å) and forces (meV/Å, ±9); atoms in the order of the SMILES, hydrogens last

Nc1ccc(C[C@@H](Cl)Oc2ccccc2)cc1

Energy above the relaxed shape: 287 meV

atom x y z Fx Fy Fz
N1 1.574 3.001 -3.462 146 126 81
C2 0.779 2.583 -2.392 -824 -1072 -1060
C3 0.922 3.163 -1.130 -207 -217 -96
C4 0.083 2.791 -0.088 29 21 -31
C5 -0.917 1.838 -0.267 134 31 -249
C6 -1.786 1.415 0.884 1 -6 -4
C7 -1.177 0.241 1.625 2 3 -1
Cl8 -2.115 -0.058 3.148 -5 1 0
O9 -1.221 -0.865 0.797 12 -25 -2
C10 -0.384 -1.924 1.057 1 30 33
C11 -0.338 -2.894 0.059 -23 4 -8
C12 0.478 -4.002 0.215 37 3 39
C13 1.253 -4.149 1.364 -24 -18 -33
C14 1.193 -3.179 2.353 26 8 27
C15 0.373 -2.061 2.214 -21 -10 -46
C16 -1.053 1.263 -1.530 494 -142 -1678
C17 -0.234 1.594 -2.657 720 2818 6303
H18 2.472 3.364 -3.191 31 26 -36
H19 1.663 2.321 -4.198 19 19 18
H20 1.684 3.914 -0.970 13 -6 -43
H21 0.208 3.259 0.880 3 10 26
H22 -1.906 2.233 1.594 3 -6 -15
H23 -2.779 1.116 0.547 -7 -2 -5
H24 -0.160 0.454 1.951 3 -5 5
H25 -0.943 -2.758 -0.826 -1 6 -6
H26 0.512 -4.751 -0.562 -1 -15 -13
H27 1.888 -5.014 1.486 0 10 0
H28 1.781 -3.287 3.254 -5 -5 -2
H29 0.316 -1.336 3.011 1 6 11
H30 -1.818 0.516 -1.692 -93 -36 134
H31 -0.354 1.180 -3.555 -461 -1557 -3347

CC(=O)Cc1ccnc(C(C)C)n1

Energy above the relaxed shape: 4294 meV

atom x y z Fx Fy Fz
C1 -0.768 -1.300 2.850 -6880 254 -1396
C2 -2.000 -0.348 2.385 3531 2184 442
O3 -3.163 -0.519 2.537 -819 -784 -1
C4 -1.480 1.084 1.755 -3796 -3064 -3165
C5 -1.247 0.699 0.210 1491 1306 1898
C6 -2.273 0.770 -0.782 3796 -1771 -1783
C7 -1.887 0.361 -2.033 1917 -398 -388
N8 -0.460 0.056 -2.286 -12363 -575 -10729
C9 0.307 0.194 -1.460 9750 300 12653
C10 1.829 -0.139 -1.600 -3977 748 -3349
C11 2.568 1.146 -1.423 1422 -1082 266
C12 2.214 -1.262 -0.754 3334 -5185 -3974
N13 0.018 0.451 -0.062 -920 343 -955
H14 -0.124 -1.293 2.103 2956 -514 -3382
H15 -1.265 -2.198 3.104 164 -1204 152
H16 -0.391 -0.841 3.632 1870 2119 3957
H17 -2.340 1.788 1.756 676 -389 427
H18 -0.577 1.465 2.056 1937 686 1163
H19 -3.238 0.832 -0.540 -3592 720 935
H20 -2.563 0.210 -2.908 770 227 984
H21 1.800 -0.433 -2.710 701 209 1447
H22 2.558 1.409 -0.363 -245 609 -334
H23 2.302 1.895 -2.165 -248 194 452
H24 3.572 0.811 -1.644 801 585 -13
H25 2.337 -1.107 0.223 16 1044 3878
H26 3.423 -1.574 -1.096 -3216 750 829
H27 1.652 -2.319 -0.878 925 2686 -14